Conformers, computed (gas phase, atoms numbered as in the SMILES, hydrogens last, from a machine-learned potential, ±0.004 eV)

CC(C)C[P@@](C)[C@@H]1CC[C@]1(CCO)/C(N)=N/O:

conformer: shape, ΔE (eV)
1: C1-C2-C4-P5 -171°; C2-C4-P5-C6 71°; C4-P5-C7-C8 -73°; C9-C10-C11-C12 -81°; C10-C11-C12-O13 53°, 0.000
2: C1-C2-C4-P5 -164°; C2-C4-P5-C6 91°; C4-P5-C7-C8 -159°; C9-C10-C11-C12 -86°; C10-C11-C12-O13 55°; hydrogen bond N15-H···O13 2.21 Å, 0.145
3: C1-C2-C4-P5 176°; C2-C4-P5-C6 93°; C4-P5-C7-C8 -79°; C9-C10-C11-C12 163°; C10-C11-C12-O13 -64°, 0.203
4: C1-C2-C4-P5 172°; C2-C4-P5-C6 112°; C4-P5-C7-C8 -164°; C9-C10-C11-C12 171°; C10-C11-C12-O13 -172°, 0.206
5: C1-C2-C4-P5 -61°; C2-C4-P5-C6 96°; C4-P5-C7-C8 -61°; C9-C10-C11-C12 48°; C10-C11-C12-O13 180°, 0.235

CC(C)C[P@@](C)[C@H]1CC[C@@]1(CCO)/C(N)=N/O:

1: C1-C2-C4-P5 -167°; C2-C4-P5-C6 88°; C4-P5-C7-C8 -38°; C9-C10-C11-C12 80°; C10-C11-C12-O13 90°, 0.000
2: C1-C2-C4-P5 175°; C2-C4-P5-C6 99°; C4-P5-C7-C8 -44°; C9-C10-C11-C12 68°; C10-C11-C12-O13 75°; hydrogen bond O13-H···N16 2.23 Å, 0.017
3: C1-C2-C4-P5 67°; C2-C4-P5-C6 104°; C4-P5-C7-C8 70°; C9-C10-C11-C12 70°; C10-C11-C12-O13 71°, 0.124
4: C1-C2-C4-P5 -57°; C2-C4-P5-C6 96°; C4-P5-C7-C8 -33°; C9-C10-C11-C12 -151°; C10-C11-C12-O13 -84°; hydrogen bond O13-H···N16 1.86 Å, 0.177
5: C1-C2-C4-P5 95°; C2-C4-P5-C6 -41°; C4-P5-C7-C8 75°; C9-C10-C11-C12 -156°; C10-C11-C12-O13 92°, 0.185

CC(C)C[P@@](C)c1ccccc1:

1: C1-C2-C4-P5 170°; C2-C4-P5-C6 -173°; C4-P5-C7-C8 128°, 0.000
2: C1-C2-C4-P5 64°; C2-C4-P5-C6 171°; C4-P5-C7-C8 134°, 0.019
3: C1-C2-C4-P5 69°; C2-C4-P5-C6 79°; C4-P5-C7-C8 128°, 0.029
4: C1-C2-C4-P5 65°; C2-C4-P5-C6 77°; C4-P5-C7-C8 71°, 0.029
5: C1-C2-C4-P5 68°; C2-C4-P5-C6 77°; C4-P5-C7-C8 -178°, 0.045

CC(C)C[P@@](C)c1n[nH]c([C@H](C)CF)n1:

1: C1-C2-C4-P5 -66°; C2-C4-P5-C6 -170°; C4-P5-C7-N8 130°; N9-C10-C11-C12 167°; C10-C11-C13-F14 -63°, 0.000
2: C1-C2-C4-P5 -68°; C2-C4-P5-C6 178°; C4-P5-C7-N8 15°; N9-C10-C11-C12 167°; C10-C11-C13-F14 -63°, 0.010
3: C1-C2-C4-P5 -64°; C2-C4-P5-C6 -169°; C4-P5-C7-N8 124°; N9-C10-C11-C12 83°; C10-C11-C13-F14 64°, 0.014
4: C1-C2-C4-P5 -168°; C2-C4-P5-C6 83°; C4-P5-C7-N8 -118°; N9-C10-C11-C12 166°; C10-C11-C13-F14 -62°, 0.017
5: C1-C2-C4-P5 -168°; C2-C4-P5-C6 81°; C4-P5-C7-N8 29°; N9-C10-C11-C12 165°; C10-C11-C13-F14 -63°, 0.025

CC(C)C[P@@](C)c1nncc(C(=O)N[C@@]2(O)CCCO2)n1:

1: C1-C2-C4-P5 68°; C2-C4-P5-C6 81°; C4-P5-C7-N8 -124°; C10-C11-C12-O13 0°; C11-C12-N14-C15 172°; hydrogen bond O16-H···O13 1.92 Å, 0.000
2: C1-C2-C4-P5 173°; C2-C4-P5-C6 -32°; C4-P5-C7-N8 52°; C10-C11-C12-O13 -1°; C11-C12-N14-C15 172°; hydrogen bond O16-H···O13 1.93 Å, 0.011
3: C1-C2-C4-P5 -58°; C2-C4-P5-C6 102°; C4-P5-C7-N8 51°; C10-C11-C12-O13 -2°; C11-C12-N14-C15 174°; hydrogen bond O16-H···O13 1.92 Å, 0.038
4: C1-C2-C4-P5 96°; C2-C4-P5-C6 -45°; C4-P5-C7-N8 43°; C10-C11-C12-O13 0°; C11-C12-N14-C15 178°; hydrogen bond O16-H···O13 2.04 Å, 0.063
5: C1-C2-C4-P5 60°; C2-C4-P5-C6 174°; C4-P5-C7-N8 132°; C10-C11-C12-O13 -3°; C11-C12-N14-C15 173°; hydrogen bond O16-H···O13 1.92 Å, 0.102

CC(C)C[P@@](C)c1nncc(C(=O)N[C@]2(O)CCCO2)n1:

1: C1-C2-C4-P5 -60°; C2-C4-P5-C6 100°; C4-P5-C7-N8 -125°; C10-C11-C12-O13 6°; C11-C12-N14-C15 -172°; hydrogen bond O16-H···O13 1.91 Å, 0.000
2: C1-C2-C4-P5 67°; C2-C4-P5-C6 105°; C4-P5-C7-N8 -127°; C10-C11-C12-O13 4°; C11-C12-N14-C15 -174°; hydrogen bond O16-H···O13 1.92 Å, 0.013
3: C1-C2-C4-P5 96°; C2-C4-P5-C6 -46°; C4-P5-C7-N8 -141°; C10-C11-C12-O13 5°; C11-C12-N14-C15 -169°; hydrogen bond O16-H···O13 1.91 Å, 0.017
4: C1-C2-C4-P5 -58°; C2-C4-P5-C6 102°; C4-P5-C7-N8 -127°; C10-C11-C12-O13 3°; C11-C12-N14-C15 177°, 0.036
5: C1-C2-C4-P5 97°; C2-C4-P5-C6 -45°; C4-P5-C7-N8 34°; C10-C11-C12-O13 -1°; C11-C12-N14-C15 177°, 0.056